Tautomeric equilibria (calculated, isolated molecules, 298.15 K, machine-learned potential, ±1 kJ/mol)

tautomer A: tautomer B | ΔH (A to B) (kJ/mol) | ΔG (A to B) (kJ/mol)
CCC=CN: CCCC=N | -9 | -9